Geometry and vibrations, computed (isolated molecules, Å, at the energy minimum)

CCCCc1ccc(C(F)(F)F)cc1, C11H13F3:

27
CCCCc1ccc(C(F)(F)F)cc1
C 0.50 2.66 0.33
H 1.97 -1.01 -0.40
F -0.88 5.04 0.74
F -2.40 4.52 -0.70
F -0.46 5.19 -1.37
H 1.83 1.09 0.88
H 0.42 -5.21 1.46
C 0.89 -1.00 -0.58
H -1.05 -4.24 1.30
C -1.09 4.44 -0.44
C 0.71 -3.31 0.44
H 0.18 -3.80 2.48
C 0.03 -4.19 1.48
C -0.71 0.79 -1.34
H -0.88 -1.87 0.28
H 0.73 -1.43 -1.57
H 0.35 -1.45 1.45
C 0.98 1.36 0.27
C 0.20 -1.88 0.46
C -0.60 3.02 -0.46
H -1.18 0.07 -1.98
H -2.05 2.37 -1.89
H 0.57 -3.73 -0.55
C -1.20 2.09 -1.29
H 1.79 -3.31 0.62
H 0.96 3.39 0.97
C 0.39 0.41 -0.56

Frequencies (harmonic, cm-1): 9, 26, 43, 74, 116, 118, 180, 213, 246, 246, 336, 337, 391, 407, 419, 442, 526, 584, 604, 639, 646, 738, 751, 772, 796, 834, 855, 855, 921, 937, 975, 990, 1033, 1038, 1082, 1091, 1092, 1135, 1137, 1174, 1204, 1204, 1237, 1238, 1283, 1309, 1334, 1339, 1354, 1359, 1365, 1404, 1419, 1449, 1490, 1496, 1507, 1508, 1518, 1560, 1629, 1669, 3018, 3026, 3035, 3036, 3049, 3067, 3087, 3110, 3116, 3177, 3177, 3208, 3209
Zero-point energy: 5.951 eV
Entropy at 298.15 K (vibrations below 60 cm^-1 counted as 60): 489.6 J/(mol K)
Rotational constants (GHz): 2.040, 0.236, 0.233

CCCCc1ccc(Cl)cc1, C10H13Cl:

24
CCCCc1ccc(Cl)cc1
C 1.57 -0.83 3.43
H -3.48 1.31 -1.94
C -2.41 1.15 -1.95
H 0.69 -0.44 3.94
H 2.02 -1.57 4.09
H 2.09 -1.84 1.61
C 0.19 -1.02 -0.21
H 0.38 2.32 -3.48
H -0.49 -1.85 -0.05
Cl -2.33 3.09 -3.82
C -1.60 1.91 -2.79
C 0.56 -0.41 1.15
C 0.34 0.77 -1.98
C 1.20 -1.43 2.08
H 1.24 0.43 0.99
C -0.44 -0.01 -1.13
H -2.45 -0.40 -0.48
H 0.51 -2.27 2.23
C -1.82 0.20 -1.13
C -0.23 1.72 -2.81
H 1.41 0.62 -2.01
H 2.27 -0.01 3.31
H -0.34 -0.00 1.61
H 1.09 -1.42 -0.67

Frequencies (harmonic, cm-1): 23, 51, 75, 118, 145, 238, 239, 260, 305, 373, 410, 415, 432, 532, 644, 673, 732, 738, 795, 823, 841, 845, 919, 936, 962, 980, 1033, 1036, 1083, 1089, 1120, 1132, 1135, 1195, 1235, 1237, 1283, 1303, 1316, 1334, 1344, 1365, 1404, 1418, 1438, 1489, 1496, 1507, 1508, 1518, 1532, 1622, 1647, 3017, 3025, 3034, 3036, 3048, 3066, 3085, 3109, 3115, 3174, 3175, 3210, 3211
Zero-point energy: 5.556 eV
Entropy at 298.15 K (vibrations below 60 cm^-1 counted as 60): 442.2 J/(mol K)
Rotational constants (GHz): 3.223, 0.322, 0.316

CCCCc1ccncc1, C9H13N:

23
CCCCc1ccncc1
C 2.08 1.32 -0.71
H 1.41 -0.46 0.29
H -2.28 -3.71 0.38
H -3.97 -0.26 1.81
C -2.26 -2.63 0.42
H 3.74 0.60 0.49
H -0.63 1.23 -1.23
H 3.01 2.09 1.08
H 4.06 2.13 -0.33
H -0.55 -2.46 -0.87
C -1.29 -1.93 -0.28
H 2.39 0.80 -1.63
N -3.21 -2.05 1.16
C -2.26 0.07 0.54
C -1.28 -0.54 -0.23
H 0.10 -0.25 -1.83
C -3.19 -0.72 1.21
C 3.29 1.55 0.18
H -2.32 1.15 0.62
H 1.67 2.28 -1.03
C -0.22 0.27 -0.92
H 0.68 1.01 0.89
C 1.00 0.50 -0.02

Frequencies (harmonic, cm-1): 23, 76, 77, 118, 212, 244, 282, 342, 385, 388, 531, 592, 679, 738, 758, 796, 817, 846, 884, 921, 936, 979, 1003, 1009, 1033, 1081, 1082, 1090, 1121, 1135, 1233, 1238, 1247, 1273, 1284, 1314, 1335, 1363, 1371, 1404, 1419, 1446, 1490, 1496, 1507, 1508, 1518, 1532, 1610, 1650, 3019, 3027, 3036, 3038, 3050, 3069, 3090, 3110, 3117, 3168, 3168, 3185, 3188
Zero-point energy: 5.497 eV
Entropy at 298.15 K (vibrations below 60 cm^-1 counted as 60): 413.0 J/(mol K)
Rotational constants (GHz): 3.780, 0.561, 0.535